## Geometry of OCCSc1cscn1, C5H7NOS2 (computed, gas phase, Å, at the energy minimum)

16
OCCSc1cscn1
C -1.63 -0.51 -2.01
H -1.99 0.12 -2.80
H 1.59 2.46 1.50
C -1.24 -2.26 -0.40
O 0.65 2.13 -0.24
H 0.34 1.39 -0.79
N -0.60 -0.22 -1.27
H 2.44 1.34 0.43
C 0.84 0.46 1.55
S -2.38 -2.01 -1.66
H -0.21 0.65 1.76
C 1.45 1.63 0.79
H -1.27 -3.13 0.23
C -0.37 -1.21 -0.34
H 1.36 0.32 2.49
S 1.00 -1.16 0.74

Rotational constants (GHz): 2.427, 0.750, 0.599